# Bond dissociation enthalpy by substituent (computed, isolated molecules, 298.15 K, from a machine-learned potential, ±0.5 kcal/mol)

| substituent | molecule | product | bond dissociation enthalpy (kcal/mol) |
| --- | --- | --- | --- |
| ethyl | C=CC(CC)OC(=O)CCC | C=CC(CC)OC(=O)[CH]CC + [H] | 94.3 |
| hydroxymethyl | C=CC(CO)OC(=O)CCC | C=CC(CO)OC(=O)[CH]CC + [H] | 94.1 |
| methoxymethyl | C=CC(COC)OC(=O)CCC | C=CC(COC)OC(=O)[CH]CC + [H] | 94.3 |
| cyclobutyl | C=CC(OC(=O)CCC)C1CCC1 | C=CC(OC(=O)[CH]CC)C1CCC1 + [H] | 94.4 |
| H | C=CCOC(=O)CCC | C=CCOC(=O)[CH]CC + [H] | 94.2 |
| trifluoromethyl | C=CC(OC(=O)CCC)C(F)(F)F | C=CC(OC(=O)[CH]CC)C(F)(F)F + [H] | 94.2 |
| acetyl | C=CC(OC(=O)CCC)C(C)=O | C=CC(OC(=O)[CH]CC)C(C)=O + [H] | 94.2 |

| substituent | molecule | product | bond dissociation enthalpy (kcal/mol) |
| --- | --- | --- | --- |
| cyano | COOCC(O)CC#N | COOCC(O)[CH]C#N + [H] | 94.6 |
| methyl | CCC(O)COOC | C[CH]C(O)COOC + [H] | 100.4 |
| bromo | COOCC(O)CBr | COOCC(O)[CH]Br + [H] | 100.3 |
| hydroxy | COOCC(O)CO | COOCC(O)[CH]O + [H] | 95.3 |
| methoxy | COCC(O)COOC | CO[CH]C(O)COOC + [H] | 96.1 |
| carboxy | COOCC(O)CC(=O)O | COOCC(O)[CH]C(=O)O + [H] | 96.0 |
| H | COOCC(C)O | [CH2]C(O)COOC + [H] | 102.7 |
| hydroxymethyl | COOCC(O)CCO | COOCC(O)[CH]CO + [H] | 101.0 |

| substituent | molecule | product | bond dissociation enthalpy (kcal/mol) |
| --- | --- | --- | --- |
| isopropenyl | C=C(C)COS(=O)(=O)c1ccccc1 | C=C(C)COS(=O)(=O)c1cc[c]cc1 + [H] | 113.0 |
| dihydroxyboryl | O=S(=O)(OCB(O)O)c1ccccc1 | O=S(=O)(OCB(O)O)c1cc[c]cc1 + [H] | 113.2 |
| fluoro | O=S(=O)(OCF)c1ccccc1 | O=S(=O)(OCF)c1cc[c]cc1 + [H] | 113.1 |
| methylsulfinyl | CS(=O)COS(=O)(=O)c1ccccc1 | CS(=O)COS(=O)(=O)c1cc[c]cc1 + [H] | 112.9 |
| methylsulfonyl | CS(=O)(=O)COS(=O)(=O)c1ccccc1 | CS(=O)(=O)COS(=O)(=O)c1cc[c]cc1 + [H] | 113.1 |
| carboxymethyl | O=C(O)CCOS(=O)(=O)c1ccccc1 | O=C(O)CCOS(=O)(=O)c1cc[c]cc1 + [H] | 113.0 |
| 2-oxopropyl | CC(=O)CCOS(=O)(=O)c1ccccc1 | CC(=O)CCOS(=O)(=O)c1cc[c]cc1 + [H] | 113.0 |
| phenyl | O=S(=O)(OCc1ccccc1)c1ccccc1 | O=S(=O)(OCc1ccccc1)c1cc[c]cc1 + [H] | 113.0 |